Computed bond dissociation enthalpy by substituent (isolated molecules, 298.15 K, machine-learned potential, ±2 kJ/mol)

substituent,molecule,product,bond dissociation enthalpy (kJ/mol)
acetyl,CC(=O)C(N)NC(=O)c1ccccc1,CC(=O)C(N)NC(=O)c1[c]cccc1 + [H],466
ethyl,CCC(N)NC(=O)c1ccccc1,CCC(N)NC(=O)c1[c]cccc1 + [H],462
cyclopropyl,NC(NC(=O)c1ccccc1)C1CC1,NC(NC(=O)c1[c]cccc1)C1CC1 + [H],465
hydroxymethyl,NC(CO)NC(=O)c1ccccc1,NC(CO)NC(=O)c1[c]cccc1 + [H],463
chloro,NC(Cl)NC(=O)c1ccccc1,NC(Cl)NC(=O)c1[c]cccc1 + [H],464
H,NCNC(=O)c1ccccc1,NCNC(=O)c1[c]cccc1 + [H],463
vinyl,C=CC(N)NC(=O)c1ccccc1,C=CC(N)NC(=O)c1[c]cccc1 + [H],464
methoxy,COC(N)NC(=O)c1ccccc1,COC(N)NC(=O)c1[c]cccc1 + [H],465
hydroxy,NC(O)NC(=O)c1ccccc1,NC(O)NC(=O)c1[c]cccc1 + [H],465
cyano,N#CC(N)NC(=O)c1ccccc1,N#CC(N)NC(=O)c1[c]cccc1 + [H],465
methylthio,CSC(N)NC(=O)c1ccccc1,CSC(N)NC(=O)c1[c]cccc1 + [H],464
benzyl,NC(Cc1ccccc1)NC(=O)c1ccccc1,NC(Cc1ccccc1)NC(=O)c1[c]cccc1 + [H],464

substituent,molecule,product,bond dissociation enthalpy (kJ/mol)
formyl,CC(C)(C)c1cccc(CC=O)c1,CC(C)(C)c1cccc([CH]C=O)c1 + [H],344
2-thienyl,CC(C)(C)c1cccc(Cc2cccs2)c1,CC(C)(C)c1cccc([CH]c2cccs2)c1 + [H],336
H,Cc1cccc(C(C)(C)C)c1,[CH2]c1cccc(C(C)(C)C)c1 + [H],374
phenyl,CC(C)(C)c1cccc(Cc2ccccc2)c1,CC(C)(C)c1cccc([CH]c2ccccc2)c1 + [H],348
difluoromethyl,CC(C)(C)c1cccc(CC(F)F)c1,CC(C)(C)c1cccc([CH]C(F)F)c1 + [H],383
carboxymethyl,CC(C)(C)c1cccc(CCC(=O)O)c1,CC(C)(C)c1cccc([CH]CC(=O)O)c1 + [H],372
trifluoromethoxy,CC(C)(C)c1cccc(COC(F)(F)F)c1,CC(C)(C)c1cccc([CH]OC(F)(F)F)c1 + [H],365
ethyl,CCCc1cccc(C(C)(C)C)c1,CC[CH]c1cccc(C(C)(C)C)c1 + [H],369
methoxymethyl,COCCc1cccc(C(C)(C)C)c1,COC[CH]c1cccc(C(C)(C)C)c1 + [H],374
hydroxy,CC(C)(C)c1cccc(CO)c1,CC(C)(C)c1cccc([CH]O)c1 + [H],349
vinyl,C=CCc1cccc(C(C)(C)C)c1,C=C[CH]c1cccc(C(C)(C)C)c1 + [H],328

substituent,molecule,product,bond dissociation enthalpy (kJ/mol)
carbamoyl,CC(CCC(N)=O)C1CC1,[CH2]C(C)C1CC1 + [CH2]C(N)=O,364
isopropyl,CC(C)CCC(C)C1CC1,[CH2]C(C)C + [CH2]C(C)C1CC1,371
fluoro,CC(CCF)C1CC1,[CH2]C(C)C1CC1 + [CH2]F,386
mercapto,CC(CCS)C1CC1,[CH2]C(C)C1CC1 + [CH2]S,350
H,CCC(C)C1CC1,[CH3] + [CH2]C(C)C1CC1,373
nitro,CC(CC[N+](=O)[O-])C1CC1,[CH2]C(C)C1CC1 + [CH2][N+](=O)[O-],384
acetamido,CC(=O)NCCC(C)C1CC1,[CH2]NC(C)=O + [CH2]C(C)C1CC1,349
amino,CC(CCN)C1CC1,[CH2]C(C)C1CC1 + [CH2]N,344
carboxy,CC(CCC(=O)O)C1CC1,[CH2]C(C)C1CC1 + [CH2]C(=O)O,362
phenyl,CC(CCc1ccccc1)C1CC1,[CH2]C(C)C1CC1 + [CH2]c1ccccc1,325
acetoxy,CC(=O)OCCC(C)C1CC1,[CH2]OC(C)=O + [CH2]C(C)C1CC1,376
methylsulfonyl,CC(CCS(C)(=O)=O)C1CC1,[CH2]C(C)C1CC1 + [CH2]S(C)(=O)=O,391